Calculated bonds broken and formed (gas phase, 298.15 K, bond dissociation enthalpies in kJ/mol, ±2 kJ/mol)

COc1ccc(C=CCCl)cc1 + OO (hydrogen peroxide) → COc1ccc(C=CO)cc1 + OCCl; broken C-C in COc1ccc(C=CCCl)cc1 416.6, O-O in OO (hydrogen peroxide) 209.5; formed C-O in COc1ccc(C=CO)cc1 456.1, C-O in OCCl 395.7; ΔH 626.1 - 851.8 = -225.7 kJ/mol